Bond strengths, calculated (isolated molecules, 298.15 K, ±3 kJ/mol)

CC12CCCSC1CCCC2([Si](C)(C)C)S(=O)(=O)Nc1cnsn1:

bond: radicals formed | bond dissociation enthalpy (kJ/mol)
N-S: CC12CCCSC1CCCC2([S](=O)=O)[Si](C)(C)C + [NH]c1cnsn1 | 232.3
C-S: CC12CCCSC1CCC[C]2[Si](C)(C)C + O=[S](=O)Nc1cnsn1 | 275.0
C-C: methyl radical, [CH3] + C[Si](C)(C)C1(S(=O)(=O)Nc2cnsn2)CCCC2SCCC[C]21 | 305.7
C-Si: CC12CCCSC1CCC[C]2S(=O)(=O)Nc1cnsn1 + C[Si](C)C | 334.4
C-Si: C[Si](C)C1(S(=O)(=O)Nc2cnsn2)CCCC2SCCCC21C + methyl radical, [CH3] | 370.5
C-H: CC12CCCS[C]1CCCC2([Si](C)(C)C)S(=O)(=O)Nc1cnsn1 + hydrogen atom, [H] | 380.0
C-H: CC12CC[CH]SC1CCCC2([Si](C)(C)C)S(=O)(=O)Nc1cnsn1 + hydrogen atom, [H] | 388.7
N-H: CC12CCCSC1CCCC2([Si](C)(C)C)S(=O)(=O)[N]c1cnsn1 + hydrogen atom, [H] | 391.9
C-H: CC12CCCSC1CC[CH]C2([Si](C)(C)C)S(=O)(=O)Nc1cnsn1 + hydrogen atom, [H] | 398.8
C-H: CC12C[CH]CSC1CCCC2([Si](C)(C)C)S(=O)(=O)Nc1cnsn1 + hydrogen atom, [H] | 407.3
C-H: CC12[CH]CCSC1CCCC2([Si](C)(C)C)S(=O)(=O)Nc1cnsn1 + hydrogen atom, [H] | 407.6
C-H: CC12CCCSC1C[CH]CC2([Si](C)(C)C)S(=O)(=O)Nc1cnsn1 + hydrogen atom, [H] | 411.4
C-H: CC12CCCSC1[CH]CCC2([Si](C)(C)C)S(=O)(=O)Nc1cnsn1 + hydrogen atom, [H] | 413.0
C-H: [CH2][Si](C)(C)C1(S(=O)(=O)Nc2cnsn2)CCCC2SCCCC21C + hydrogen atom, [H] | 417.9
C-H: [CH2]C12CCCSC1CCCC2([Si](C)(C)C)S(=O)(=O)Nc1cnsn1 + hydrogen atom, [H] | 418.4
C-N: CC12CCCSC1CCCC2([Si](C)(C)C)S([NH])(=O)=O + [c]1cnsn1 | 439.0
C-H: CC12CCCSC1CCCC2([Si](C)(C)C)S(=O)(=O)Nc1[c]nsn1 + hydrogen atom, [H] | 478.9

CC12CCSC1CCO2:

C-C: methyl radical, [CH3] + C1CC2SCC[C]2O1 | 369.7
C-H: CC12C[CH]SC1CCO2 + hydrogen atom, [H] | 389.9
C-H: CC12CCSC1C[CH]O2 + hydrogen atom, [H] | 393.7
C-H: CC12CCS[C]1CCO2 + hydrogen atom, [H] | 396.6
C-H: CC12CCSC1[CH]CO2 + hydrogen atom, [H] | 409.8
C-H: CC12[CH]CSC1CCO2 + hydrogen atom, [H] | 421.3
C-H: [CH2]C12CCSC1CCO2 + hydrogen atom, [H] | 428.2

CC12CNNC1CC(CCCC1CCC1)N2:

N-H: CC12CN[N]C1CC(CCCC1CCC1)N2 + hydrogen atom, [H] | 324.8
N-H: CC12C[N]NC1CC(CCCC1CCC1)N2 + hydrogen atom, [H] | 329.8
C-C: CC12CNNC1C[CH]N2 + [CH2]CCC1CCC1 | 345.2
C-C: methyl radical, [CH3] + C1CC(CCCC2CC3NNC[C]3N2)C1 | 361.5
C-C: [CH2]CC1CC2NNCC2(C)N1 + [CH2]C1CCC1 | 364.6
C-C: [CH2]C1CC2NNCC2(C)N1 + [CH2]CC1CCC1 | 370.0
C-C: [CH2]CCC1CC2NNCC2(C)N1 + [CH]1CCC1 | 373.0
C-H: CC12CNNC1C[C](CCCC1CCC1)N2 + hydrogen atom, [H] | 377.4
N-H: CC12CNNC1CC(CCCC1CCC1)[N]2 + hydrogen atom, [H] | 394.8
C-H: CC12[CH]NNC1CC(CCCC1CCC1)N2 + hydrogen atom, [H] | 398.1
C-H: CC12CNN[C]1CC(CCCC1CCC1)N2 + hydrogen atom, [H] | 398.5
C-H: CC12CNNC1CC(CC[CH]C1CCC1)N2 + hydrogen atom, [H] | 406.7
C-H: CC12CNNC1CC(CCC[C]1CCC1)N2 + hydrogen atom, [H] | 410.4
C-H: CC12CNNC1CC(C[CH]CC1CCC1)N2 + hydrogen atom, [H] | 410.4
C-H: CC12CNNC1[CH]C(CCCC1CCC1)N2 + hydrogen atom, [H] | 416.4
C-H: CC12CNNC1CC([CH]CCC1CCC1)N2 + hydrogen atom, [H] | 416.8
C-H: CC12CNNC1CC(CCCC1C[CH]C1)N2 + hydrogen atom, [H] | 418.3
C-H: CC12CNNC1CC(CCCC1[CH]CC1)N2 + hydrogen atom, [H] | 420.3
C-H: [CH2]C12CNNC1CC(CCCC1CCC1)N2 + hydrogen atom, [H] | 420.8

CC12NCC1CCS2:

C-C: methyl radical, [CH3] + C1CC2CN[C]2S1 | 372.7
C-H: CC12NCC1C[CH]S2 + hydrogen atom, [H] | 384.3
C-H: CC12N[CH]C1CCS2 + hydrogen atom, [H] | 390.4
N-H: CC12[N]CC1CCS2 + hydrogen atom, [H] | 395.4
C-H: CC12NCC1[CH]CS2 + hydrogen atom, [H] | 414.0
C-H: [CH2]C12NCC1CCS2 + hydrogen atom, [H] | 421.2
C-H: CC12NC[C]1CCS2 + hydrogen atom, [H] | 432.8

CC12NCCC1C(S(N)(=O)=O)N([Si](C)(C)C)CS2:

C-S: CC12NCCC1[CH]N([Si](C)(C)C)CS2 + N[S](=O)=O | 278.9
N-S: CC12NCCC1C([S](=O)=O)N([Si](C)(C)C)CS2 + amino radical, [NH2] | 285.0
C-C: methyl radical, [CH3] + C[Si](C)(C)N1CS[C]2NCCC2C1S(N)(=O)=O | 340.9
C-H: CC12NCCC1C(S(N)(=O)=O)N([Si](C)(C)C)[CH]S2 + hydrogen atom, [H] | 356.7
C-H: CC12NCCC1[C](S(N)(=O)=O)N([Si](C)(C)C)CS2 + hydrogen atom, [H] | 372.8
C-H: CC12N[CH]CC1C(S(N)(=O)=O)N([Si](C)(C)C)CS2 + hydrogen atom, [H] | 375.6
N-H: CC12[N]CCC1C(S(N)(=O)=O)N([Si](C)(C)C)CS2 + hydrogen atom, [H] | 385.9
C-Si: C[Si](C)N1CSC2(C)NCCC2C1S(N)(=O)=O + methyl radical, [CH3] | 392.5
C-H: CC12NCC[C]1C(S(N)(=O)=O)N([Si](C)(C)C)CS2 + hydrogen atom, [H] | 395.1
C-H: CC12NC[CH]C1C(S(N)(=O)=O)N([Si](C)(C)C)CS2 + hydrogen atom, [H] | 412.0
C-H: [CH2]C12NCCC1C(S(N)(=O)=O)N([Si](C)(C)C)CS2 + hydrogen atom, [H] | 418.9
N-Si: CC12NCCC1C(S(N)(=O)=O)[N]CS2 + C[Si](C)C | 419.0
C-H: [CH2][Si](C)(C)N1CSC2(C)NCCC2C1S(N)(=O)=O + hydrogen atom, [H] | 423.7
N-H: CC12NCCC1C(S([NH])(=O)=O)N([Si](C)(C)C)CS2 + hydrogen atom, [H] | 441.4